Calculated conformers (isolated molecules, atoms numbered as in the SMILES, hydrogens last, ±0.1 kcal/mol):

CO/C(CC#N)=N/CC=O:

conformer  shape                                                                      relative energy (kcal/mol)
1          C1-O2-C3-C4 -178°; O2-C3-C4-C5 -122°; C3-N7-C8-C9 71°; N7-C8-C9-O10 -15°   0.00
2          C1-O2-C3-C4 -180°; O2-C3-C4-C5 118°; C3-N7-C8-C9 -155°; N7-C8-C9-O10 152°  1.25
3          C1-O2-C3-C4 -179°; O2-C3-C4-C5 53°; C3-N7-C8-C9 70°; N7-C8-C9-O10 -18°     2.11
4          C1-O2-C3-C4 179°; O2-C3-C4-C5 29°; C3-N7-C8-C9 -172°; N7-C8-C9-O10 163°    2.58
5          C1-O2-C3-C4 180°; O2-C3-C4-C5 9°; C3-N7-C8-C9 86°; N7-C8-C9-O10 -116°      2.70

CO/C(CC#N)=N\CC=O:

conformer  shape                                                                    relative energy (kcal/mol)
1          C1-O2-C3-C4 35°; O2-C3-C4-C5 53°; C3-N7-C8-C9 68°; N7-C8-C9-O10 -9°      0.00
2          C1-O2-C3-C4 -6°; O2-C3-C4-C5 -67°; C3-N7-C8-C9 -176°; N7-C8-C9-O10 168°  1.24
3          C1-O2-C3-C4 34°; O2-C3-C4-C5 -77°; C3-N7-C8-C9 68°; N7-C8-C9-O10 -10°    1.26
4          C1-O2-C3-C4 -39°; O2-C3-C4-C5 -171°; C3-N7-C8-C9 -67°; N7-C8-C9-O10 10°  1.93

CS(=O)(=O)[C@@H]1NC(=O)[C@@H]1CF:

conformer  shape                                   relative energy (kcal/mol)
1          C1-S2-C5-N6 -179°; C7-C9-C10-F11 -176°  0.00
2          C1-S2-C5-N6 31°; C7-C9-C10-F11 -43°     1.45
3          C1-S2-C5-N6 -72°; C7-C9-C10-F11 169°    3.27

CS(=O)(=O)[C@@H]1NC(=O)[C@H]1CF:

conformer  shape                                 relative energy (kcal/mol)
1          C1-S2-C5-N6 179°; C7-C9-C10-F11 169°  0.00
2          C1-S2-C5-N6 -65°; C7-C9-C10-F11 53°   0.28
3          C1-S2-C5-N6 59°; C7-C9-C10-F11 170°   1.46

c1cc(C2CC2)nc(C2CC2)n1:

conformer  shape                                relative energy (kcal/mol)
1          C2-C3-C4-C5 146°; N7-C8-C9-C10 149°  0.00
2          C2-C3-C4-C5 144°; N7-C8-C9-C10 -36°  0.03
3          C2-C3-C4-C5 -35°; N7-C8-C9-C10 -33°  1.78
4          C2-C3-C4-C5 34°; N7-C8-C9-C10 145°   1.80
5          C2-C3-C4-C5 -34°; N7-C8-C9-C10 125°  6.78

C=CC[C@@]12N[C@](F)(C(F)F)C[C@@]1(OC(F)(F)F)CCCS2:

conformer  shape                                                                                                                                                                          relative energy (kcal/mol)
1          C1-C2-C3-C4 -108°; C2-C3-C4-N5 61°; N5-C6-C8-F9 49°; C11-C12-O13-C14 77°; C12-O13-C14-F15 -35°; C3 on C4 axial; N5 on C4 equatorial; C11 on C12 equatorial; O13 on C12 axial   0.00
2          C1-C2-C3-C4 98°; C2-C3-C4-N5 48°; N5-C6-C8-F9 -66°; C11-C12-O13-C14 76°; C12-O13-C14-F15 84°; C3 on C4 axial; N5 on C4 equatorial; C11 on C12 equatorial; O13 on C12 axial     1.36
3          C1-C2-C3-C4 102°; C2-C3-C4-N5 49°; N5-C6-C8-F9 49°; C11-C12-O13-C14 77°; C12-O13-C14-F15 83°; C3 on C4 axial; N5 on C4 equatorial; C11 on C12 equatorial; O13 on C12 axial     1.43
4          C1-C2-C3-C4 -109°; C2-C3-C4-N5 66°; N5-C6-C8-F9 174°; C11-C12-O13-C14 80°; C12-O13-C14-F15 -36°; C3 on C4 axial; N5 on C4 equatorial; C11 on C12 equatorial; O13 on C12 axial  2.12
5          C1-C2-C3-C4 25°; C2-C3-C4-N5 52°; N5-C6-C8-F9 -67°; C11-C12-O13-C14 77°; C12-O13-C14-F15 -156°; C3 on C4 axial; N5 on C4 equatorial; C11 on C12 equatorial; O13 on C12 axial   3.24